Reaction enthalpies from bond strengths, computed (isolated molecules, 298.15 K, bond dissociation enthalpies in kJ/mol, ±2 kJ/mol)

CN(C)CCCC(=O)O + Cl → O=C(O)Cl + CCCN(C)C; broken C-C in CN(C)CCCC(=O)O 394.9, Cl-H in Cl 431.1; formed C-Cl in O=C(O)Cl 352.0, C-H in CCCN(C)C 423.5; ΔH 826.0 - 775.5 = 50.5 kJ/mol